**Calculated enthalpies of isomers of C8H15O4P (gas phase, 298.15 K, ±0.02 eV)**

isomer	ΔH relative to the lowest isomer listed (eV)
CP(C)[C@@H]1C[C@@H](C(=O)OCO)CO1	1.261
COCCC(=O)OC(=O)CP(C)C	1.222
CP(C)CC(=O)OC(=O)CCCO	0.658
C[C@@H](CP(C)C)OC(=O)CC(=O)O	0.114
C[C@@H](CC(=O)O)OC(=O)CP(C)C	0.000